## Computed enthalpies of isomers (gas phase, 298.15 K)

### C7H10F3NO2 (±0.01 eV)

isomer	enthalpy above the lowest of these (eV)
CN(C)[C@@H]1C[C@@H](C(F)(F)F)C(=O)O1	0.000
CN(C)[C@@H]1C[C@H](C(F)(F)F)C(=O)O1	0.014

### C9H18NP (±0.02 eV)

isomer	enthalpy above the lowest of these (eV)
CP(C)[C@@H]1CC[C@@H]2CCN[C@@H]21	0.000
CP(C)[C@@H]1C=CCC[C@H]1CN	0.330

### C9H11OP (±0.02 eV)

isomer	enthalpy above the lowest of these (eV)
Cc1ccc([P@@H]CC=O)cc1	0.000
O=C[P@@H]CCc1ccccc1	0.208
C#CCc1ccc(P(C)C)o1	1.840
C#C/C(=C\C=C)C(=O)P(C)C	2.349
C#CC(=O)/C(=C/C=C)P(C)C	2.498

### C14H19BN4O3 (±0.014 eV)

isomer	enthalpy above the lowest of these (eV)
NC[C@]1(Oc2cc3nccnc3cn2)CC[C@H](B(O)O)CC1	0.000
NC[C@]1(Oc2cc3nccnc3cn2)CC[C@@H](B(O)O)CC1	0.030

### C5H12N2O (±0.016 eV)

isomer	enthalpy above the lowest of these (eV)
CCCNCC(N)=O	0.000
C/N=C(\CCN)OC	1.131
COC/C=N/CCN	1.734
CN(C)CO/C=C\N	1.799

### C10H12O2 (±0.02 eV)

isomer	enthalpy above the lowest of these (eV)
CO/C=C/c1ccc(OC)cc1	0.000
C=C(C)CO/C=C\c1ccco1	0.612
C=CC/C=C/OCc1ccco1	0.980
C(=C/C1CC1)/OCc1ccco1	1.246
C=C[C@@H](C#CC)O/C=C/C(C)=O	1.763
C#C[C@@H](C=C)O/C=C\CC(C)=O	2.113
C=C[C@@H](O/C=C\C#CC)[C@H]1CO1	2.986
C#CC/C=C\O[C@@H](C=C)[C@@H]1CO1	3.305

### C12H12O (±0.01 eV)

isomer	enthalpy above the lowest of these (eV)
C#Cc1cccc(/C=C/CCO)c1	0.000
C#Cc1cccc(/C=C\CCO)c1	0.083

### C9H13OP (±0.009 eV)

isomer	enthalpy above the lowest of these (eV)
C#C[C@@H](/C=C/P(C)C)OC=C	0.000
C#C[C@@H](/C=C\P(C)C)OC=C	0.024